Weakest bonds of unstable molecules, computed (isolated molecules, 298.15 K, ±0.5 kcal/mol)

molecule                 weakest bond  bond dissociation enthalpy (kcal/mol)
C#CCN(C)[N+](=O)[O-]     N-N           47.6
CC(=O)CC=CN[N+](=O)[O-]  N-N           35.4
CN(CC1CCC1)[N+](=O)[O-]  N-N           47.5
CC(C)CO[N+](=O)[O-]      N-O           41.5
O=C(CCl)OO               O-O           44.8